Molecules in contact, calculated (gas phase, best geometry found, against the relaxed molecules far apart, ±0.1 kcal/mol)

| pair | interaction energy (kcal/mol) | closest contact |
| --- | --- | --- |
| nitrogen, N#N with glyoxal, O=CC=O | -1.1 | N···H 3.12 Å |
| O=[N+]([O-])C(Cl)Cl with ethane, CC | -2.2 | H···H 2.38 Å |
| furan, c1ccoc1 with isobutane, CC(C)C | -2.4 | O···H 2.68 Å |
| O=C1C[C@@H](Cl)N1 with ethylene, C=C | -3.8 | H···C 2.66 Å |
| CC(C)(C)C=N with bromomethane, CBr | -4.1 | N···H 2.40 Å |
| FC[C@@H]1C=N1 with benzonitrile, N#Cc1ccccc1 | -5.0 | F···H 2.36 Å |
| C[C@@H](F)C(F)F with hydrogen fluoride, F | -5.2 | F···H 1.79 Å |
| CC(C)(C)C=O with acetonitrile, CC#N | -5.6 | O···H 2.34 Å |
| CN(C)/C=N/O with acetaldehyde, CC=O | -6.1 | O···H 2.46 Å |
| OCCCS with hydrogen cyanide, C#N | -7.0 | O···H 1.96 Å |
| N-methylacetamide, CNC(C)=O with hydrogen cyanide, C#N | -8.0 | O···H 1.94 Å |
| OCC(F)CO with OC=O | -9.3 | O···H 1.79 Å |

8
N#N and O=CC=O, interaction energy -1.1 kcal/mol
N 1.9864 1.0826 -0.3328
N 2.5969 1.9630 -0.5701
O -0.1699 -2.0171 0.7312
C -0.4103 -0.8363 0.7342
C -1.1122 -0.1771 -0.4346
O -1.3784 0.9984 -0.4239
H -0.1535 -0.1662 1.5686
H -1.3590 -0.8472 -1.2726

15
O=[N+]([O-])C(Cl)Cl and CC, interaction energy -2.2 kcal/mol
O -3.1853 -0.0602 0.4447
N -2.0509 -0.0832 0.8664
O -1.4435 0.8253 1.4081
C -1.2676 -1.3810 0.7372
Cl -1.2808 -1.8990 -0.9255
Cl -1.9769 -2.5522 1.8208
H -0.2582 -1.1485 1.0478
C 1.0713 1.2643 -1.1443
C 1.7921 0.3082 -0.2048
H 1.2699 2.3001 -0.8748
H 1.3923 1.1192 -2.1746
H -0.0078 1.1198 -1.1117
H 1.5953 -0.7309 -0.4724
H 1.4797 0.4651 0.8278
H 2.8705 0.4530 -0.2449

23
c1ccoc1 and CC(C)C, interaction energy -2.4 kcal/mol
C -1.1811 0.3339 2.3031
C -1.8071 1.3528 1.5145
C -2.6115 0.7052 0.6377
O -2.5356 -0.6400 0.8196
C -1.6584 -0.8453 1.8372
H -0.4747 0.4635 3.1033
H -1.6750 2.4170 1.5915
H -3.2744 1.0363 -0.1397
H -1.4821 -1.8702 2.1044
C 0.8996 -0.8099 -2.2696
C 0.8006 -0.2420 -0.8598
C 1.1905 1.2298 -0.8417
C 1.6727 -1.0383 0.1015
H 1.9293 -0.7551 -2.6295
H 0.2726 -0.2530 -2.9661
H 0.5906 -1.8549 -2.2977
H -0.2378 -0.3221 -0.5278
H 2.2300 1.3520 -1.1541
H 1.0870 1.6504 0.1589
H 0.5658 1.8126 -1.5190
H 1.3800 -2.0886 0.1246
H 2.7194 -0.9889 -0.2066
H 1.5998 -0.6450 1.1154